Calculated bonds broken and formed (isolated molecules, 298.15 K, bond dissociation enthalpies in kJ/mol, ±2 kJ/mol)

O=[N+]([O-])C=CO[N+](=O)[O-] + methane (C) -> nitromethane (C[N+](=O)[O-]) + O=[N+]([O-])C=CO: ΔH -148.1 kJ/mol
  broken: N-O in O=[N+]([O-])C=CO[N+](=O)[O-] 68.7, C-H in methane (C) 438.0
  formed: N-C in nitromethane (C[N+](=O)[O-]) 253.2, O-H in O=[N+]([O-])C=CO 401.6

O=[N+]([O-])C=Cc1ccc(C(F)(F)F)cc1 + ammonia (N) -> NC=C[N+](=O)[O-] + trifluoromethylbenzene (FC(F)(F)c1ccccc1): ΔH 1.3 kJ/mol
  broken: C-C in O=[N+]([O-])C=Cc1ccc(C(F)(F)F)cc1 498.2, N-H in ammonia (N) 448.6
  formed: C-N in NC=C[N+](=O)[O-] 472.4, C-H in trifluoromethylbenzene (FC(F)(F)c1ccccc1) 473.1

O=[N+]([O-])C=Cc1ccc([N+](=O)[O-])cc1 + ammonia (N) -> Nc1ccc([N+](=O)[O-])cc1 + C=C[N+](=O)[O-]: ΔH 22.8 kJ/mol
  broken: C-C in O=[N+]([O-])C=Cc1ccc([N+](=O)[O-])cc1 497.1, N-H in ammonia (N) 448.6
  formed: C-N in Nc1ccc([N+](=O)[O-])cc1 446.4, C-H in C=C[N+](=O)[O-] 476.5

O=[N+]([O-])NC=CO + methane (C) -> CNC=CO + O=[NH+][O-]: ΔH 1.0 kJ/mol
  broken: N-N in O=[N+]([O-])NC=CO 105.6, C-H in methane (C) 438.0
  formed: N-C in CNC=CO 248.1, N-H in O=[NH+][O-] 294.5